**Computed conformers (isolated molecules, atoms numbered as in the SMILES, hydrogens last, machine-learned potential, ±0.4 kJ/mol)**

C(=C\[C@]12CCC[C@@H]1CCCCN2)/C1CCCC1:

conformer,shape,energy above the lowest (kJ/mol)
1,C1-C2-C3-C4 -96°; C2-C1-C13-C14 119°,0.00
2,C1-C2-C3-C4 -105°; C2-C1-C13-C14 -122°,0.97
3,C1-C2-C3-C4 -4°; C2-C1-C13-C14 -123°,1.43
4,C1-C2-C3-C4 -97°; C2-C1-C13-C14 4°,2.65
5,C1-C2-C3-C4 1°; C2-C1-C13-C14 -124°,3.90

C(=C/[C@]12CCCC[C@@]13NCCCN[C@H]3CC2)/N1CCCCSC1:

conformer,shape,energy above the lowest (kJ/mol)
1,C1-C2-C3-C4 -89°; C2-C1-N17-C18 55°; C2 on C3 axial; C16 on C3 equatorial; N9 on C8 axial; C14 on C8 equatorial,0.00
2,C1-C2-C3-C4 -88°; C2-C1-N17-C18 49°; C2 on C3 axial; C16 on C3 equatorial; N9 on C8 axial; C14 on C8 equatorial,2.71
3,C1-C2-C3-C4 -41°; C2-C1-N17-C18 -43°; C2 on C3 axial; C16 on C3 equatorial; N9 on C8 axial; C14 on C8 equatorial,13.33
4,C1-C2-C3-C4 -99°; C2-C1-N17-C18 -163°; C2 on C3 axial; C16 on C3 equatorial; N9 on C8 axial; C14 on C8 equatorial,13.63
5,C1-C2-C3-C4 -31°; C2-C1-N17-C18 -71°; C2 on C3 axial; C16 on C3 equatorial; N9 on C8 axial; C14 on C8 equatorial,14.75

C(=C/[C@]12CCCC[C@@]13NCCCN[C@@H]3CC2)/N1CCCCSC1:

conformer,shape,energy above the lowest (kJ/mol)
1,C1-C2-C3-C4 -41°; C2-C1-N17-C18 159°; C2 on C3 axial; C16 on C3 equatorial; N9 on C8 axial; C14 on C8 equatorial,0.00
2,C1-C2-C3-C4 -82°; C2-C1-N17-C18 -166°; C2 on C3 axial; C16 on C3 equatorial; N9 on C8 axial; C14 on C8 equatorial,9.73
3,C1-C2-C3-C4 -44°; C2-C1-N17-C18 156°,11.19

C(=C/[C@]12CCCC[C@H]1CC2)/c1ccccc1:

conformer,shape,energy above the lowest (kJ/mol)
1,C1-C2-C3-C4 -105°; C2-C1-C11-C12 43°,0.00
2,C1-C2-C3-C4 -87°; C2-C1-C11-C12 23°,2.78
3,C1-C2-C3-C4 -95°; C2-C1-C11-C12 -153°,4.26
4,C1-C2-C3-C4 98°; C2-C1-C11-C12 136°,5.18
5,C1-C2-C3-C4 -52°; C2-C1-C11-C12 137°,6.55

C(=C/[C@]12CCCC[C@@H]1CC2)/c1ccccc1:

conformer,shape,energy above the lowest (kJ/mol)
1,C1-C2-C3-C4 -69°; C2-C1-C11-C12 172°; C2 on C3 axial; C10 on C3 equatorial; C9 on C8 equatorial,0.00
2,C1-C2-C3-C4 -79°; C2-C1-C11-C12 -173°; C2 on C3 axial; C10 on C3 equatorial; C9 on C8 equatorial,0.06
3,C1-C2-C3-C4 -67°; C2-C1-C11-C12 -12°; C2 on C3 axial; C10 on C3 equatorial; C9 on C8 equatorial,0.06

C(=C/[C@]12CCCC[C@H]1CCC2)/[C@@H]1CCCCO1:

conformer,shape,energy above the lowest (kJ/mol)
1,C1-C2-C3-C4 -71°; C2-C1-C12-C13 -106°; C2 on C3 axial; C11 on C3 equatorial; C9 on C8 axial; C1 on C12 equatorial,0.00
2,C1-C2-C3-C4 -68°; C2-C1-C12-C13 -111°; C2 on C3 axial; C11 on C3 equatorial; C9 on C8 axial; C1 on C12 equatorial,0.12
3,C1-C2-C3-C4 178°; C2-C1-C12-C13 -107°; C2 on C3 axial; C11 on C3 equatorial; C9 on C8 axial; C1 on C12 equatorial,3.36
4,C1-C2-C3-C4 -23°; C2-C1-C12-C13 -82°; C2 on C3 axial; C11 on C3 equatorial; C9 on C8 axial; C1 on C12 equatorial,3.69
5,C1-C2-C3-C4 156°; C2-C1-C12-C13 65°; C2 on C3 axial; C11 on C3 equatorial; C9 on C8 axial; C1 on C12 equatorial,21.92